Conformers (computed, isolated molecules, atoms numbered as in the SMILES, hydrogens last, machine-learned potential, ±0.1 kcal/mol)

CC#C[C@@H](O)Cc1ccc(OC)cc1

conformer,shape,ΔE (kcal/mol)
1,C3-C4-O5-H19 60°; C3-C4-C6-C7 -64°; C4-C6-C7-C8 91°; C9-C10-O11-C12 179°,0.00
2,C3-C4-O5-H19 59°; C3-C4-C6-C7 -64°; C4-C6-C7-C8 90°; C9-C10-O11-C12 -180°,0.01
3,C3-C4-O5-H19 60°; C3-C4-C6-C7 -65°; C4-C6-C7-C8 90°; C9-C10-O11-C12 -179°,0.04
4,C3-C4-O5-H19 58°; C3-C4-C6-C7 -64°; C4-C6-C7-C8 91°; C9-C10-O11-C12 1°,0.12

CSc1n[nH]c(C(=O)O)n1

conformer,shape,ΔE (kcal/mol)
1,C1-S2-C3-N4 1°; N5-C6-C7-O8 0°; C6-C7-O9-H15 0°; hydrogen bond O9-H···N10 2.20 Å,0.00
2,C1-S2-C3-N4 -180°; N5-C6-C7-O8 1°; C6-C7-O9-H15 0°; hydrogen bond O9-H···N10 2.20 Å,0.82
3,C1-S2-C3-N4 0°; N5-C6-C7-O8 0°; C6-C7-O9-H15 180°,1.75
4,C1-S2-C3-N4 -180°; N5-C6-C7-O8 0°; C6-C7-O9-H15 180°,1.92